## Acidities (calculated, isolated molecules, 298.15 K, machine-learned potential, ±1.9 kJ/mol)

### CC(C)c1cc(N)on1

ion formed	atom	deprotonation enthalpy (kJ/mol)
CC(C)c1cc([NH-])on1	N	1478

### NN1CCC(Br)C1

ion formed	atom	deprotonation enthalpy (kJ/mol)
[NH-]N1CCC(Br)C1	N	1606